# Bond lengths and angles, calculated (gas phase, atoms numbered as in the SMILES, hydrogens last)

## C#Cc1ccc([C@H]2CO2)s1

bond: length (Å)
C1#C2: 1.208
C2-C3: 1.415
C3:C4: 1.373
C4:C5: 1.417
C5:C6: 1.368
C6-C7: 1.477
C7-C8: 1.468
C8-O9: 1.429
C6:S10: 1.717
S10:C3: 1.727
O9-C7: 1.424
C1-H11: 1.061
C4-H12: 1.079
C5-H13: 1.079
C7-H14: 1.084
C8-H15: 1.082
C8-H16: 1.082

angle: value (degrees)
C1-C2-C3: 179.0
C2-C3-C4: 128.4
C2-C3-S10: 120.6
C4-C3-S10: 111.0
C3-C4-C5: 112.8
C4-C5-C6: 112.6
C5-C6-C7: 127.3
C5-C6-S10: 111.6
C7-C6-S10: 121.1
C6-C7-C8: 120.9
C6-C7-O9: 115.3
C8-C7-O9: 59.2
C7-C8-O9: 58.9
C8-O9-C7: 61.9

## C#Cc1ccc(C=C)s1

bond: length (Å)
C1#C2: 1.208
C2-C3: 1.415
C3:C4: 1.373
C4:C5: 1.414
C5:C6: 1.374
C6-C7: 1.452
C7=C8: 1.337
C6:S9: 1.723
S9:C3: 1.727
C1-H10: 1.061
C4-H11: 1.078
C5-H12: 1.080
C7-H13: 1.083
C8-H14: 1.079
C8-H15: 1.082

angle: value (degrees)
C1-C2-C3: 179.3
C2-C3-C4: 128.1
C2-C3-S9: 120.7
C4-C3-S9: 111.2
C3-C4-C5: 112.5
C4-C5-C6: 113.4
C5-C6-C7: 126.3
C5-C6-S9: 110.8
C7-C6-S9: 122.9
C6-C7-C8: 125.9
C6-S9-C3: 92.1

## C#Cc1ccc(CC)s1

bond: length (Å)
C1#C2: 1.208
C2-C3: 1.415
C3:C4: 1.372
C4:C5: 1.418
C5:C6: 1.368
C6-C7: 1.497
C7-C8: 1.527
C6:S9: 1.721
S9:C3: 1.727
C1-H10: 1.061
C4-H11: 1.079
C5-H12: 1.080
C7-H13: 1.091
C7-H14: 1.090
C8-H15: 1.089
C8-H16: 1.089
C8-H17: 1.089

angle: value (degrees)
C1-C2-C3: 179.5
C2-C3-C4: 128.2
C2-C3-S9: 121.0
C4-C3-S9: 110.9
C3-C4-C5: 112.6
C4-C5-C6: 113.4
C5-C6-C7: 128.1
C5-C6-S9: 110.7
C7-C6-S9: 121.1
C6-C7-C8: 113.0
C6-S9-C3: 92.4

## C#Cc1ccc(N(C)C)s1

bond: length (Å)
C1#C2: 1.209
C2-C3: 1.413
C3:C4: 1.369
C4:C5: 1.417
C5:C6: 1.377
C6-N7: 1.382
N7-C8: 1.449
N7-C9: 1.450
C6:S10: 1.734
S10:C3: 1.735
C1-H11: 1.061
C4-H12: 1.079
C5-H13: 1.077
C8-H14: 1.087
C8-H15: 1.087
C8-H16: 1.097
C9-H17: 1.089
C9-H18: 1.097
C9-H19: 1.087

angle: value (degrees)
C1-C2-C3: 179.3
C2-C3-C4: 128.7
C2-C3-S10: 120.5
C4-C3-S10: 110.8
C3-C4-C5: 113.6
C4-C5-C6: 112.6
C5-C6-N7: 128.3
C5-C6-S10: 111.1
N7-C6-S10: 120.6
C6-N7-C8: 114.9
C6-N7-C9: 116.7
C8-N7-C9: 114.5
C6-S10-C3: 92.0

## C=C(C)c1ccc(C(=O)O)s1

bond: length (Å)
C1=C2: 1.339
C2-C3: 1.501
C2-C4: 1.468
C4:C5: 1.379
C5:C6: 1.409
C6:C7: 1.374
C7-C8: 1.461
C8=O9: 1.206
C8-O10: 1.350
C7:S11: 1.713
S11:C4: 1.720
C1-H12: 1.080
C1-H13: 1.080
C3-H14: 1.087
C3-H15: 1.092
C3-H16: 1.090
C5-H17: 1.079
C6-H18: 1.079
O10-H19: 0.965

angle: value (degrees)
C1-C2-C3: 121.9
C1-C2-C4: 120.7
C3-C2-C4: 117.4
C2-C4-C5: 128.4
C2-C4-S11: 120.6
C5-C4-S11: 111.0
C4-C5-C6: 112.9
C5-C6-C7: 112.3
C6-C7-C8: 128.8
C6-C7-S11: 111.8
C8-C7-S11: 119.4
C7-C8-O9: 125.0
C7-C8-O10: 112.2
O9-C8-O10: 122.9